# Calculated tautomeric equilibria (gas phase, 298.15 K, from a machine-learned potential, ±1.5 kJ/mol)

{"tautomer_a": "O=NC(Cl)C[N+](=O)[O-]", "tautomer_b": "O=NC(Cl)C=[N+]([O-])O", "delta_h_a_to_b_kj_per_mol": 50.8, "delta_g_a_to_b_kj_per_mol": 47.3, "b_at_equilibrium": "<1"}
{"tautomer_a": "O=NC(Cl)C[N+](=O)[O-]", "tautomer_b": "O=[N+]([O-])C=C(Cl)NO", "delta_h_a_to_b_kj_per_mol": -24.4, "delta_g_a_to_b_kj_per_mol": -23.5, "b_at_equilibrium": ">99"}
{"tautomer_a": "O=NC(Cl)C[N+](=O)[O-]", "tautomer_b": "O=[N+]([O-])CC(Cl)=NO", "delta_h_a_to_b_kj_per_mol": -74.5, "delta_g_a_to_b_kj_per_mol": -75.2, "b_at_equilibrium": ">99"}
{"tautomer_a": "O=NC(Cl)C[N+](=O)[O-]", "tautomer_b": "[O-][N+](O)=CC(Cl)=NO", "delta_h_a_to_b_kj_per_mol": -30.3, "delta_g_a_to_b_kj_per_mol": -28.0, "b_at_equilibrium": ">99"}